Geometry, computed (isolated molecules, Å, at the energy minimum):

27
C11H16
C 0.33 -0.25 -0.01
H 2.14 -0.30 2.02
C 0.35 2.02 -0.67
H -0.06 -1.42 1.69
H 2.27 -2.05 2.18
H 1.43 2.09 -0.82
H 0.18 -1.08 -2.00
H -2.43 1.27 -2.48
C -0.29 1.16 -1.77
H 0.63 1.38 1.43
C 2.05 -1.24 1.48
H -3.39 1.35 -0.25
H -1.79 0.42 1.50
H 0.02 1.43 -2.78
C 0.04 1.14 0.55
H 2.81 -1.26 0.69
H 0.80 -3.57 0.81
C -1.47 1.26 0.87
C 0.57 -2.75 0.14
H -0.43 -2.91 -0.26
C -1.79 1.26 -1.61
C 0.15 -0.23 -1.34
C -2.32 1.30 -0.38
H 1.28 -2.78 -0.69
H -0.08 3.01 -0.61
C 0.66 -1.41 0.87
H -1.64 2.17 1.45

Structure: CC(C)C1=C[C@H]2C=CC[C@@H]1C2

13
C4H4F3NO
F 1.79 -0.77 -0.49
C -0.26 1.00 0.93
C -0.53 -0.25 0.06
H 0.94 -1.64 1.07
H -1.36 -0.85 0.43
F -1.87 0.61 -1.64
H 0.10 0.55 -1.88
N 0.97 0.49 1.29
F -0.76 -1.23 -2.04
C 0.87 -0.71 0.52
C -0.70 -0.03 -1.42
H 1.66 0.81 1.96
O -0.85 2.00 1.22

Structure: O=C1N[C@H](F)[C@@H]1C(F)F